## Calculated geometry and vibrations (isolated molecules, Å, at the energy minimum)

### c1cc2c(nn1)CCO2, C6H6N2O

Vibrational wavenumbers, cm⁻¹: 104, 191, 269, 393, 418, 548, 576, 629, 688, 755, 801, 850, 858, 898, 962, 978, 1014, 1021, 1078, 1100, 1199, 1210, 1234, 1255, 1302, 1320, 1400, 1445, 1465, 1491, 1531, 1606, 1657, 3072, 3074, 3132, 3154, 3192, 3224
Zero-point energy: 306 kJ/mol
Entropy at 298.15 K (vibrations below 60 cm^-1 counted as 60): 339.4 J/(mol K)
Rotational constants (GHz): 3.809, 1.627, 1.160

15
c1cc2c(nn1)CCO2 C6H6N2O
C 0.990 1.527 1.725
C 0.065 0.481 1.840
C -0.216 -0.144 0.654
C 0.432 0.295 -0.504
N 1.297 1.282 -0.547
N 1.580 1.923 0.602
C -0.002 -0.582 -1.644
C -1.176 -1.336 -1.004
O -1.053 -1.174 0.440
H 1.276 2.094 2.600
H -0.382 0.208 2.783
H -0.303 -0.010 -2.518
H 0.806 -1.253 -1.933
H -1.179 -2.402 -1.203
H -2.135 -0.908 -1.293

### CN[C@](N)(NO)c1nc([C@](O)(CN)CO)ncc1C, C10H20N6O3

Vibrational wavenumbers, cm⁻¹: 23, 35, 75, 81, 90, 107, 137, 147, 161, 173, 177, 189, 233, 245, 254, 277, 284, 306, 310, 328, 344, 364, 370, 382, 387, 426, 456, 471, 489, 528, 554, 582, 642, 674, 676, 692, 716, 728, 754, 772, 826, 858, 881, 903, 924, 926, 954, 960, 994, 1024, 1028, 1051, 1073, 1082, 1092, 1097, 1125, 1132, 1142, 1166, 1172, 1191, 1213, 1226, 1236, 1256, 1291, 1322, 1344, 1352, 1377, 1394, 1414, 1423, 1435, 1444, 1451, 1464, 1469, 1480, 1486, 1500, 1500, 1502, 1508, 1511, 1535, 1588, 1624, 1648, 1669, 2976, 3041, 3049, 3050, 3072, 3097, 3119, 3121, 3124, 3157, 3160, 3434, 3490, 3518, 3547, 3578, 3590, 3611, 3640, 3791
Zero-point energy: 868 kJ/mol
Entropy at 298.15 K (vibrations below 60 cm^-1 counted as 60): 597.1 J/(mol K)
Rotational constants (GHz): 0.631, 0.231, 0.204

39
CN[C@](N)(NO)c1nc([C@](O)(CN)CO)ncc1C C10H20N6O3
C -0.819 2.918 -2.020
N -1.653 2.742 -0.846
C -1.834 1.388 -0.391
N -2.368 0.504 -1.425
N -2.799 1.444 0.719
O -4.071 1.770 0.171
C -0.539 0.857 0.238
N -0.186 -0.371 -0.130
C 0.913 -0.907 0.404
C 1.252 -2.324 -0.038
O 0.176 -3.187 0.309
C 2.526 -2.842 0.624
N 2.244 -3.137 2.028
C 1.363 -2.381 -1.559
O 1.506 -3.710 -2.007
N 1.698 -0.303 1.293
C 1.321 0.923 1.667
C 0.199 1.585 1.185
C -0.134 2.956 1.694
H -0.677 3.983 -2.191
H 0.162 2.477 -1.839
H -1.215 2.485 -2.947
H -2.565 3.164 -0.955
H -2.077 0.806 -2.343
H -1.991 -0.429 -1.292
H -2.892 0.494 1.073
H -4.124 1.197 -0.616
H 0.403 -3.494 1.201
H 3.333 -2.121 0.480
H 2.791 -3.769 0.119
H 2.904 -3.804 2.398
H 2.318 -2.286 2.570
H 0.475 -1.911 -1.987
H 2.244 -1.829 -1.889
H 0.812 -4.206 -1.561
H 1.950 1.409 2.406
H 0.142 3.716 0.967
H -1.200 3.053 1.873
H 0.412 3.141 2.619

### CN[C@](N)(NO)c1nc([C@@](O)(CN)CO)ncc1C, C10H20N6O3

Vibrational wavenumbers, cm⁻¹: 23, 36, 71, 94, 105, 108, 124, 134, 170, 175, 193, 199, 217, 232, 257, 266, 274, 295, 311, 316, 333, 354, 364, 390, 404, 443, 450, 464, 485, 519, 524, 549, 585, 604, 624, 683, 702, 738, 744, 808, 830, 842, 864, 891, 914, 940, 956, 966, 988, 1027, 1047, 1067, 1072, 1073, 1089, 1118, 1139, 1144, 1146, 1163, 1167, 1203, 1216, 1223, 1240, 1255, 1292, 1311, 1351, 1365, 1380, 1392, 1400, 1420, 1428, 1437, 1450, 1458, 1469, 1470, 1488, 1493, 1497, 1507, 1511, 1517, 1526, 1597, 1629, 1666, 1679, 3005, 3009, 3035, 3044, 3090, 3100, 3106, 3133, 3134, 3152, 3159, 3470, 3484, 3508, 3564, 3571, 3592, 3592, 3689, 3792
Zero-point energy: 867 kJ/mol
Entropy at 298.15 K (vibrations below 60 cm^-1 counted as 60): 598.0 J/(mol K)
Rotational constants (GHz): 0.605, 0.251, 0.224

39
CN[C@](N)(NO)c1nc([C@@](O)(CN)CO)ncc1C C10H20N6O3
C -0.289 3.008 -1.138
N -1.215 2.995 -0.013
C -1.066 1.890 0.934
N -2.294 1.856 1.700
N 0.080 2.143 1.812
O -0.028 3.474 2.302
C -0.851 0.543 0.244
N 0.309 -0.071 0.490
C 0.555 -1.235 -0.104
C 1.879 -1.896 0.220
O 2.648 -1.041 1.047
C 1.663 -3.221 0.982
N 1.115 -4.345 0.243
C 2.683 -2.109 -1.059
O 3.028 -0.872 -1.643
N -0.278 -1.870 -0.926
C -1.426 -1.244 -1.177
C -1.784 -0.010 -0.640
C -3.077 0.630 -1.055
H -0.390 2.148 -1.808
H -0.447 3.918 -1.711
H 0.736 3.025 -0.770
H -2.176 3.041 -0.318
H -2.336 2.723 2.226
H -2.210 1.119 2.390
H 0.939 2.098 1.272
H -0.349 3.981 1.536
H 2.050 -0.343 1.351
H 2.638 -3.500 1.382
H 1.023 -3.006 1.840
H 0.312 -4.049 -0.296
H 1.793 -4.704 -0.414
H 3.576 -2.690 -0.806
H 2.094 -2.658 -1.789
H 3.411 -0.352 -0.929
H -2.109 -1.750 -1.851
H -3.709 -0.105 -1.551
H -3.606 1.042 -0.201
H -2.895 1.436 -1.769

### C=C[C@H](C#N)N/C=C\NC(C)=O, C8H11N3O

Vibrational wavenumbers, cm⁻¹: 30, 51, 56, 66, 96, 132, 158, 183, 213, 243, 286, 368, 399, 426, 497, 523, 532, 568, 631, 636, 681, 707, 773, 849, 882, 924, 936, 959, 994, 1011, 1023, 1060, 1074, 1150, 1169, 1212, 1287, 1302, 1318, 1322, 1352, 1410, 1424, 1462, 1479, 1497, 1537, 1568, 1698, 1726, 1738, 2294, 2993, 3059, 3140, 3151, 3154, 3184, 3185, 3222, 3247, 3414, 3644
Zero-point energy: 486 kJ/mol
Entropy at 298.15 K (vibrations below 60 cm^-1 counted as 60): 482.0 J/(mol K)
Rotational constants (GHz): 1.545, 0.512, 0.400

23
C=C[C@H](C#N)N/C=C\NC(C)=O C8H11N3O
C 3.303 1.201 -0.967
C 2.048 1.586 -1.177
C 1.003 0.666 -1.745
C 0.434 1.248 -2.974
N -0.005 1.694 -3.946
N -0.053 0.470 -0.759
C -1.126 -0.321 -1.140
C -2.001 -0.940 -0.335
N -1.996 -0.954 1.078
C -0.920 -1.043 1.901
C -1.232 -1.054 3.376
O 0.234 -1.095 1.494
H 4.029 1.875 -0.539
H 3.633 0.202 -1.217
H 1.708 2.582 -0.921
H 1.484 -0.277 -2.033
H 0.342 0.152 0.124
H -1.306 -0.398 -2.204
H -2.836 -1.457 -0.780
H -2.897 -0.984 1.521
H -0.887 -0.117 3.809
H -0.671 -1.861 3.839
H -2.291 -1.174 3.594

### COC(=O)[C@@H]1CC[C@H]([C@H](C)[C@H]2CCCC[C@@H](NC(C)=O)N2)CC1, C18H32N2O3

Vibrational wavenumbers, cm⁻¹: 16, 26, 33, 37, 45, 60, 71, 78, 93, 115, 139, 156, 165, 170, 191, 205, 230, 247, 263, 281, 294, 304, 316, 334, 350, 364, 372, 391, 408, 412, 439, 463, 475, 491, 512, 546, 553, 574, 615, 642, 653, 665, 771, 781, 786, 800, 827, 831, 858, 877, 904, 919, 927, 934, 945, 953, 972, 985, 1006, 1013, 1022, 1033, 1049, 1054, 1060, 1068, 1089, 1097, 1108, 1113, 1124, 1136, 1151, 1154, 1180, 1185, 1187, 1200, 1214, 1216, 1226, 1239, 1247, 1249, 1260, 1284, 1294, 1308, 1312, 1319, 1331, 1337, 1341, 1359, 1365, 1374, 1377, 1379, 1381, 1390, 1394, 1400, 1402, 1405, 1416, 1419, 1423, 1430, 1477, 1478, 1479, 1482, 1483, 1487, 1494, 1496, 1498, 1500, 1500, 1505, 1508, 1509, 1514, 1522, 1542, 1736, 1784, 2932, 2992, 2999, 3005, 3015, 3016, 3018, 3020, 3026, 3034, 3038, 3040, 3043, 3051, 3056, 3062, 3062, 3069, 3084, 3086, 3087, 3092, 3096, 3107, 3113, 3126, 3135, 3142, 3155, 3175, 3560, 3650
Zero-point energy: 1298 kJ/mol
Entropy at 298.15 K (vibrations below 60 cm^-1 counted as 60): 688.2 J/(mol K)
Rotational constants (GHz): 0.418, 0.139, 0.116

55
COC(=O)[C@@H]1CC[C@H]([C@H](C)[C@H]2CCCC[C@@H](NC(C)=O)N2)CC1 C18H32N2O3
C -3.646 -4.214 2.966
O -2.381 -3.547 2.992
C -2.459 -2.208 3.108
O -3.511 -1.625 3.189
C -1.084 -1.578 3.149
C -1.173 -0.058 3.255
C -1.648 0.590 1.956
C -0.795 0.161 0.762
C -1.224 0.876 -0.535
C -2.557 0.337 -1.055
C -0.126 0.827 -1.611
C -0.612 1.317 -2.970
C 0.457 1.411 -4.061
C 1.500 2.504 -3.819
C 2.680 2.085 -2.943
C 2.280 1.200 -1.770
N 3.347 1.210 -0.793
C 3.443 0.256 0.170
C 4.643 0.358 1.078
O 2.617 -0.637 0.279
N 1.021 1.629 -1.163
C -0.780 -1.364 0.652
C -0.242 -1.990 1.934
H -3.417 -5.270 2.878
H -4.200 -4.014 3.879
H -4.233 -3.876 2.115
H -0.610 -1.982 4.048
H -1.835 0.220 4.075
H -0.174 0.314 3.498
H -1.610 1.677 2.059
H -2.692 0.321 1.791
H 0.236 0.449 1.001
H -1.363 1.936 -0.288
H -3.278 0.240 -0.246
H -2.989 1.001 -1.801
H -2.436 -0.646 -1.513
H 0.187 -0.224 -1.728
H -1.066 2.305 -2.842
H -1.395 0.645 -3.321
H -0.054 1.624 -5.001
H 0.945 0.441 -4.196
H 1.898 2.851 -4.774
H 1.001 3.356 -3.357
H 3.162 2.988 -2.556
H 3.424 1.549 -3.536
H 2.178 0.162 -2.107
H 4.020 1.954 -0.817
H 5.130 1.329 1.029
H 4.328 0.157 2.098
H 5.358 -0.410 0.789
H 1.120 1.496 -0.167
H -0.158 -1.680 -0.186
H -1.794 -1.731 0.464
H 0.783 -1.648 2.088
H -0.216 -3.076 1.853